Calculated positions (Å), relaxed molecules. Atoms in no particular order

atom x y z
H1 -2.144 1.540 -2.291
H2 -1.840 -1.674 -1.758
C3 -0.147 -2.010 -3.040
H4 0.660 -1.241 1.783
H5 -1.166 1.994 -0.900
H6 2.452 1.078 4.900
C7 2.126 0.988 3.875
H8 -3.577 0.516 1.478
C9 -2.744 0.641 -0.457
O10 0.889 0.753 -0.081
C11 -1.239 -1.108 -2.475
C12 1.533 -0.183 3.426
C13 0.968 -2.208 -2.058
C14 1.876 1.933 1.669
C15 -1.681 1.161 -1.377
H16 0.073 0.585 -2.459
H17 -1.914 -0.783 -3.270
C18 -2.800 0.923 0.846
C19 1.107 -0.313 2.104
H20 0.261 -1.574 -3.958
H21 2.756 2.965 3.316
H22 1.931 -1.665 -0.272
H23 -2.065 1.569 1.309
C24 1.274 0.753 1.224
H25 1.701 -2.975 -2.279
H26 1.399 -1.016 4.103
C27 -0.638 0.108 -1.776
H28 1.997 2.745 0.966
C29 2.296 2.046 2.983
C30 1.102 -1.484 -0.946
H31 -3.494 -0.015 -0.884
H32 -0.544 -0.698 0.198
C33 0.158 -0.374 -0.576
H34 -0.564 -2.978 -3.326

Bonds of each atom but hydrogen, with their lengths:
C3: C11 1.525, C13 1.499, H20 1.095, H34 1.092
C7: H6 1.079, C12 1.387, C29 1.394
C9: C15 1.499, C18 1.334, H31 1.084
O10: C24 1.361, C33 1.432
C11: H2 1.093, C3 1.525, H17 1.092, C27 1.526
C12: C7 1.387, C19 1.395, H26 1.082
C13: C3 1.499, H25 1.084, C30 1.334
C14: C24 1.397, H28 1.081, C29 1.384
C15: H1 1.092, H5 1.089, C9 1.499, C27 1.535
C18: H8 1.081, C9 1.334, H23 1.083
C19: H4 1.079, C12 1.395, C24 1.392
C24: O10 1.361, C14 1.397, C19 1.392
C27: C11 1.526, C15 1.535, H16 1.095, C33 1.519
C29: C7 1.394, C14 1.384, H21 1.080
C30: C13 1.334, H22 1.084, C33 1.503
C33: O10 1.432, C27 1.519, C30 1.503, H32 1.094

Double bonds: C9=C18, C13=C30
Aromatic bonds: C7:C12, C7:C29, C12:C19, C14:C24, C14:C29, C19:C24

SMILES: C=CC[C@@H]1CCC=C[C@H]1Oc1ccccc1

Atoms in the order of the SMILES: C18, C9, C15, C27, C11, C3, C13, C30, C33, O10, C24, C14, C29, C7, C12, C19

---

atom x y z
H1 -1.738 -2.130 2.227
C2 1.802 0.034 -1.204
C3 -1.232 -0.303 1.201
H4 0.308 0.053 2.700
C5 2.335 -0.763 -3.176
H6 -0.761 -0.498 -0.882
C7 -0.738 1.559 -0.418
H8 -1.662 1.713 -1.001
H9 1.328 -0.996 0.573
H10 3.500 0.934 -3.863
C11 -1.146 -1.819 1.365
C12 2.554 0.984 -1.813
H13 2.319 -1.526 -3.932
H14 -2.855 1.151 1.019
H15 -0.687 1.467 2.346
C16 -0.702 0.383 2.459
H17 -3.298 -0.349 1.823
O18 1.655 -1.045 -2.030
H19 -1.343 0.139 3.307
H20 1.488 0.753 0.741
H21 -0.124 -2.157 1.530
H22 -1.537 -2.329 0.484
C23 -2.705 0.071 1.011
H24 2.813 1.941 -1.394
C25 1.102 -0.039 0.103
C26 -0.414 0.126 -0.052
O27 -0.066 2.509 -0.094
C28 2.906 0.463 -3.101
H29 -3.095 -0.324 0.071

Bonds of each atom but hydrogen, with their lengths:
C2: C12 1.356, O18 1.367, C25 1.484
C3: C11 1.527, C16 1.528, C23 1.532, C26 1.557
C5: H13 1.074, O18 1.362, C28 1.355
C7: H8 1.103, C26 1.514, O27 1.208
C11: H1 1.091, C3 1.527, H21 1.089, H22 1.090
C12: C2 1.356, H24 1.076, C28 1.433
C16: C3 1.528, H4 1.090, H15 1.090, H19 1.091
O18: C2 1.367, C5 1.362
C23: C3 1.532, H14 1.090, H17 1.090, H29 1.092
C25: C2 1.484, H9 1.090, H20 1.088, C26 1.533
C26: C3 1.557, H6 1.095, C7 1.514, C25 1.533
O27: C7 1.208
C28: C5 1.355, H10 1.075, C12 1.433

Double bond: C7=O27
Aromatic bonds: C2:C12, C2:O18, C5:O18, C5:C28, C12:C28

SMILES: CC(C)(C)[C@@H](C=O)Cc1ccco1

Atoms in the order of the SMILES: C23, C3, C11, C16, C26, C7, O27, C25, C2, C12, C28, C5, O18

---

atom x y z
H1 -1.281 -2.196 0.620
F2 2.559 -2.035 -1.565
H3 1.315 0.241 -1.515
H4 -2.761 2.436 0.950
C5 -1.789 1.981 1.074
C6 -1.460 0.805 0.411
H7 -2.183 0.325 -0.232
C8 0.717 0.836 1.418
H9 -0.193 -0.366 -2.202
C10 1.460 -1.698 -2.296
C11 -0.205 0.221 0.575
N12 -0.975 -1.914 -0.303
C13 0.405 2.013 2.089
H14 1.119 2.485 2.747
H15 -0.723 -2.751 -0.809
H16 1.693 0.388 1.559
H17 1.801 -1.392 -3.284
C18 -0.851 2.575 1.908
C19 0.180 -1.026 -0.187
C20 0.667 -0.634 -1.586
F21 0.737 -2.845 -2.452
H22 1.023 -1.485 0.341
Cl23 -1.256 4.037 2.743

Bonds of each atom but hydrogen, with their lengths:
F2: C10 1.362
C5: H4 1.080, C6 1.390, C18 1.389
C6: C5 1.390, H7 1.080, C11 1.394
C8: C11 1.392, C13 1.390, H16 1.083
C10: F2 1.362, H17 1.089, C20 1.505, F21 1.365
C11: C6 1.394, C8 1.392, C19 1.511
N12: H1 1.012, H15 1.010, C19 1.462
C13: C8 1.390, H14 1.080, C18 1.388
C18: C5 1.389, C13 1.388, Cl23 1.732
C19: C11 1.511, N12 1.462, C20 1.532, H22 1.095
C20: H3 1.091, H9 1.091, C10 1.505, C19 1.532
F21: C10 1.365
Cl23: C18 1.732

Aromatic bonds: C5:C6, C5:C18, C6:C11, C8:C11, C8:C13, C13:C18

SMILES: N[C@@H](CC(F)F)c1ccc(Cl)cc1

Atoms in the order of the SMILES: N12, C19, C20, C10, F2, F21, C11, C8, C13, C18, Cl23, C5, C6

---

atom x y z
H1 -2.120 -1.618 1.325
C2 1.226 0.093 -0.098
C3 0.059 0.816 0.457
H4 1.083 2.700 0.464
C5 2.491 0.306 0.459
C6 3.475 -1.192 -1.126
H7 -0.848 3.933 1.454
H8 2.144 -2.090 -2.543
C9 -1.393 -1.285 0.579
C10 -1.156 0.189 0.790
N11 -2.189 0.854 1.325
C12 1.113 -0.778 -1.186
H13 2.593 0.963 1.312
C14 0.165 2.184 0.710
C15 -3.206 -1.186 -0.932
H16 -3.488 -1.546 -1.916
O17 -1.864 -1.585 -0.725
C18 2.233 -1.420 -1.701
H19 4.589 -0.173 0.394
C20 -2.063 2.163 1.544
Cl21 4.871 -1.992 -1.765
H22 -3.318 -0.102 -0.892
C23 3.616 -0.332 -0.047
H24 -0.468 -1.845 0.697
H25 -3.861 -1.629 -0.178
H26 0.144 -0.956 -1.630
C27 -0.905 2.872 1.256
H28 -2.923 2.659 1.974

Bonds of each atom but hydrogen, with their lengths:
C2: C3 1.481, C5 1.399, C12 1.398
C3: C2 1.481, C10 1.407, C14 1.395
C5: C2 1.399, H13 1.082, C23 1.389
C6: C18 1.388, Cl21 1.731, C23 1.387
C9: H1 1.094, C10 1.508, O17 1.419, H24 1.088
C10: C3 1.407, C9 1.508, N11 1.340
N11: C10 1.340, C20 1.333
C12: C2 1.398, C18 1.390, H26 1.081
C14: C3 1.395, H4 1.081, C27 1.384
C15: H16 1.085, O17 1.415, H22 1.091, H25 1.093
O17: C9 1.419, C15 1.415
C18: C6 1.388, H8 1.080, C12 1.390
C20: N11 1.333, C27 1.388, H28 1.082
Cl21: C6 1.731
C23: C5 1.389, C6 1.387, H19 1.080
C27: H7 1.081, C14 1.384, C20 1.388

Aromatic bonds: C2:C5, C2:C12, C3:C10, C3:C14, C5:C23, C6:C18, C6:C23, C10:N11, N11:C20, C12:C18, C14:C27, C20:C27

SMILES: COCc1ncccc1-c1ccc(Cl)cc1

Atoms in the order of the SMILES: C15, O17, C9, C10, N11, C20, C27, C14, C3, C2, C5, C23, C6, Cl21, C18, C12

---

atom x y z
C1 2.824 3.310 -0.475
O2 -1.891 -1.130 1.489
O3 -2.745 -3.449 1.235
N4 1.422 -0.067 -0.798
C5 1.862 1.139 -0.219
C6 1.836 1.378 1.153
S7 -2.371 -2.194 0.657
H8 2.316 2.800 2.685
H9 -4.067 -2.338 -0.973
N10 2.800 3.560 0.838
C11 2.317 2.594 1.623
C12 0.336 -0.573 -0.345
H13 -1.407 -3.491 -1.103
C14 2.389 2.125 -1.049
H15 -3.462 -0.660 -0.761
C16 -3.747 -1.582 -0.262
H17 0.543 -2.221 -1.698
H18 -4.531 -1.396 0.470
H19 -0.265 -0.097 0.425
H20 2.445 1.962 -2.115
C21 -0.106 -1.840 -0.919
H22 3.222 4.099 -1.100
H23 1.473 0.628 1.843
C24 -1.192 -2.558 -0.600

Bonds of each atom but hydrogen, with their lengths:
C1: N10 1.337, C14 1.387, H22 1.082
O2: S7 1.433
O3: S7 1.431
N4: C5 1.408, C12 1.281
C5: N4 1.408, C6 1.393, C14 1.392
C6: C5 1.393, C11 1.390, H23 1.082
S7: O2 1.433, O3 1.431, C16 1.764, C24 1.761
N10: C1 1.337, C11 1.335
C11: C6 1.390, H8 1.082, N10 1.335
C12: N4 1.281, H19 1.087, C21 1.459
C14: C1 1.387, C5 1.392, H20 1.080
C16: S7 1.764, H9 1.086, H15 1.086, H18 1.089
C21: C12 1.459, H17 1.083, C24 1.340
C24: S7 1.761, H13 1.082, C21 1.340

Double bonds: O2=S7, O3=S7, N4=C12, C21=C24
Aromatic bonds: C1:N10, C1:C14, C5:C6, C5:C14, C6:C11, N10:C11

SMILES: CS(=O)(=O)/C=C\C=N\c1ccncc1

Atoms in the order of the SMILES: C16, S7, O3, O2, C24, C21, C12, N4, C5, C14, C1, N10, C11, C6

---

atom x y z
C1 -2.385 -3.106 -1.567
C2 -0.252 -1.848 -0.927
C3 -3.763 -2.770 -1.402
H4 0.691 1.685 0.860
H5 0.375 -2.636 -1.327
H6 -1.974 -3.993 -2.017
C7 1.742 -0.593 -0.284
C8 0.312 -0.757 -0.371
H9 2.041 3.940 3.041
C10 2.472 2.641 1.361
H11 -0.335 0.016 0.022
H12 3.555 2.630 1.371
C13 -1.666 -2.071 -1.042
F14 0.502 3.851 1.797
O15 -2.516 -1.118 -0.562
H16 -4.621 -3.348 -1.695
C17 -3.780 -1.562 -0.790
C18 2.397 0.461 0.254
C19 1.848 3.845 1.972
H20 2.339 -1.401 -0.695
H21 3.480 0.449 0.248
C22 1.770 1.626 0.841
H23 -4.570 -0.911 -0.463
F24 2.337 4.971 1.376

Bonds of each atom but hydrogen, with their lengths:
C1: C3 1.428, H6 1.076, C13 1.365
C2: H5 1.084, C8 1.348, C13 1.436
C3: C1 1.428, H16 1.075, C17 1.354
C7: C8 1.442, C18 1.353, H20 1.085
C8: C2 1.348, C7 1.442, H11 1.082
C10: H12 1.083, C19 1.487, C22 1.339
C13: C1 1.365, C2 1.436, O15 1.364
F14: C19 1.357
O15: C13 1.364, C17 1.359
C17: C3 1.354, O15 1.359, H23 1.075
C18: C7 1.353, H21 1.083, C22 1.447
C19: H9 1.090, C10 1.487, F14 1.357, F24 1.365
C22: H4 1.081, C10 1.339, C18 1.447
F24: C19 1.365

Double bonds: C2=C8, C7=C18, C10=C22
Aromatic bonds: C1:C3, C1:C13, C3:C17, C13:O15, O15:C17

SMILES: FC(F)/C=C/C=C\C=C\c1ccco1

Atoms in the order of the SMILES: F14, C19, F24, C10, C22, C18, C7, C8, C2, C13, C1, C3, C17, O15

---

atom x y z
H1 1.645 -0.212 -1.498
H2 -1.532 2.944 2.775
C3 0.754 -0.808 -1.286
H4 -1.890 2.941 1.051
C5 -1.120 2.724 1.791
C6 0.334 -3.007 -2.387
C7 -0.663 1.276 1.695
H8 -0.474 -2.590 -2.974
H9 0.559 -4.055 -2.527
H10 -0.513 -1.158 0.420
C11 -0.092 0.951 0.324
C12 0.308 -0.500 0.138
H13 0.090 1.072 2.457
H14 -0.037 -0.469 -1.959
H15 0.773 1.586 0.115
C16 1.025 -2.259 -1.530
H17 -0.289 3.406 1.616
H18 1.828 -2.705 -0.955
Cl19 1.641 -0.917 1.279
H20 -0.842 1.175 -0.441
H21 -1.504 0.608 1.898

Bonds of each atom but hydrogen, with their lengths:
C3: H1 1.093, C12 1.524, H14 1.092, C16 1.496
C5: H2 1.089, H4 1.090, C7 1.521, H17 1.089
C6: H8 1.082, H9 1.081, C16 1.331
C7: C5 1.521, C11 1.520, H13 1.091, H21 1.093
C11: C7 1.520, C12 1.517, H15 1.093, H20 1.094
C12: C3 1.524, H10 1.089, C11 1.517, Cl19 1.804
C16: C3 1.496, C6 1.331, H18 1.084
Cl19: C12 1.804

Double bond: C6=C16

SMILES: C=CC[C@@H](Cl)CCC

Atoms in the order of the SMILES: C6, C16, C3, C12, Cl19, C11, C7, C5